**Reaction thermochemistry, computed (isolated molecules, 298.15 K, ±0.6 kcal/mol)**

reaction: type | heat of reaction (kcal/mol)
C#CC=CCC1CC1 + Cl (hydrogen chloride) → C#CC(Cl)CCC1CC1: addition of hydrogen chloride to the C=C bond | -9.7
C#CC=CCC1CC1 + C=CC=C (1,3-butadiene) → C#CC1CC=CCC1CC1CC1: Diels-Alder reaction with 1,3-butadiene | -37.1
C#CC=CCC1CC1 + C (methane) → C#CC=C (vinylacetylene) + CCC1CC1 (ethylcyclopropane): exchange of groups with methane | 5.9
C#CC=CCC1CC1 + Br (hydrogen bromide) → C#CCC(Br)CC1CC1: addition of hydrogen bromide to the C=C bond | -15.6